Calculated electron affinities of radicals (gas phase, 298.15 K, ±0.5 kcal/mol)

radical	anion	electron affinity (kcal/mol)
[CH2]C(=O)CC=NCC#N	[CH2-]C(=O)CC=NCC#N	55.7
CC(=O)[CH]C=NCC#N	CC(=O)[CH-]C=NCC#N	64.0
CC(=O)CC=N[CH]C#N	CC(=O)CC=N[CH-]C#N	48.9
[CH2]C(=O)CC=NCCO	[CH2-]C(=O)CC=NCCO	59.1
CC(=O)[CH]C=NCCO	CC(=O)[CH-]C=NCCO	60.1
CC(=O)CC=NCC[O]	CC(=O)CC=NCC[O-]	58.7